Calculated conformers (gas phase, atoms numbered as in the SMILES, hydrogens last, from a machine-learned potential, ±0.4 kJ/mol)

CC(=O)[C@@]1(Sc2cnon2)C[C@@H](C[C@H](C(=O)O)[C@H]2CS2)[C@H](C)C1

| conformer | shape | relative energy (kJ/mol) |
| --- | --- | --- |
| 1 | C1-C2-C4-S5 170°; C2-C4-S5-C6 71°; C4-S5-C6-C7 -72°; C11-C12-C13-C14 -57°; C12-C13-C14-C15 -50° | 0.00 |
| 2 | C1-C2-C4-S5 -50°; C2-C4-S5-C6 -62°; C4-S5-C6-C7 -81°; C11-C12-C13-C14 -62°; C12-C13-C14-C15 -61° | 5.97 |
| 3 | C1-C2-C4-S5 -77°; C2-C4-S5-C6 -78°; C4-S5-C6-C7 59°; C11-C12-C13-C14 -169°; C12-C13-C14-C15 -78° | 7.58 |
| 4 | C1-C2-C4-S5 61°; C2-C4-S5-C6 -83°; C4-S5-C6-C7 180°; C11-C12-C13-C14 -70°; C12-C13-C14-C15 -65° | 10.10 |
| 5 | C1-C2-C4-S5 45°; C2-C4-S5-C6 61°; C4-S5-C6-C7 3°; C11-C12-C13-C14 -65°; C12-C13-C14-C15 -69° | 10.36 |

CC(=O)[C@@]1(Sc2cnon2)C[C@H](C[C@@H](C(=O)O)[C@@H]2CS2)[C@@H](C)C1

| conformer | shape | relative energy (kJ/mol) |
| --- | --- | --- |
| 1 | C1-C2-C4-S5 51°; C2-C4-S5-C6 59°; C4-S5-C6-C7 74°; C11-C12-C13-C14 58°; C12-C13-C14-C15 56° | 0.00 |
| 2 | C1-C2-C4-S5 -67°; C2-C4-S5-C6 -51°; C4-S5-C6-C7 -34°; C11-C12-C13-C14 64°; C12-C13-C14-C15 61° | 2.78 |
| 3 | C1-C2-C4-S5 -173°; C2-C4-S5-C6 -179°; C4-S5-C6-C7 -179°; C11-C12-C13-C14 61°; C12-C13-C14-C15 59° | 7.84 |
| 4 | C1-C2-C4-S5 33°; C2-C4-S5-C6 65°; C4-S5-C6-C7 170°; C11-C12-C13-C14 151°; C12-C13-C14-C15 150° | 11.38 |
| 5 | C1-C2-C4-S5 -76°; C2-C4-S5-C6 -65°; C4-S5-C6-C7 77°; C11-C12-C13-C14 -74°; C12-C13-C14-C15 69° | 11.69 |

FC[C@@H]1N[C@H]1C(F)F

| conformer | shape | relative energy (kJ/mol) |
| --- | --- | --- |
| 1 | F1-C2-C3-N4 39°; N4-C5-C6-F7 -90° | 0.00 |
| 2 | F1-C2-C3-N4 -86°; N4-C5-C6-F7 155° | 3.72 |
| 3 | F1-C2-C3-N4 51°; N4-C5-C6-F7 156° | 6.91 |
| 4 | F1-C2-C3-N4 158°; N4-C5-C6-F7 170° | 10.82 |
| 5 | F1-C2-C3-N4 -78°; N4-C5-C6-F7 -79° | 11.89 |

14
FC[C@@H]1N[C@H]1C(F)F conformer 1, 0.00 kJ/mol
F -2.0218 0.3798 -1.2846
C -1.9097 -0.3261 -0.0967
C -0.5669 -0.0746 0.5220
N 0.0240 1.2617 0.4683
C 0.6029 0.1758 -0.3362
C 1.9547 -0.2584 0.1145
F 2.9139 0.4597 -0.5219
F 2.1576 -1.5635 -0.2134
H -2.7095 0.0126 0.5610
H -2.0428 -1.3838 -0.3190
H -0.4218 -0.5865 1.4662
H -0.5318 1.8522 -0.1408
H 0.4575 0.1918 -1.4078
H 2.0937 -0.1408 1.1883

14
FC[C@@H]1N[C@H]1C(F)F conformer 2, 3.72 kJ/mol
F -1.3625 1.5797 -2.1840
C -1.4009 0.5108 -1.3035
C -0.2135 0.5576 -0.4041
N 1.0056 -0.0836 -0.9164
C 0.2879 -0.6888 0.2055
C 0.8788 -0.6492 1.5802
F -0.1122 -0.7369 2.5038
F 1.5266 0.5277 1.7885
H -1.3945 -0.4083 -1.8881
H -2.3267 0.5866 -0.7335
H -0.0906 1.4660 0.1705
H 1.8131 0.4223 -0.5684
H -0.1973 -1.6293 -0.0227
H 1.5864 -1.4545 1.7721

14
FC[C@@H]1N[C@H]1C(F)F conformer 3, 6.91 kJ/mol
F 0.3444 -1.2180 -2.1927
C -0.8317 -0.6969 -1.6880
C -0.5671 0.1204 -0.4599
N 0.4741 1.1482 -0.5665
C 0.6915 -0.0222 0.2919
C 0.6906 0.1526 1.7773
F 0.3812 -1.0237 2.3793
F -0.2544 1.0598 2.1520
H -1.4924 -1.5307 -1.4516
H -1.2814 -0.0811 -2.4661
H -1.4540 0.3688 0.1100
H 0.2107 1.9399 0.0109
H 1.4426 -0.7088 -0.0716
H 1.6459 0.4917 2.1751

14
FC[C@@H]1N[C@H]1C(F)F conformer 4, 10.82 kJ/mol
F 1.5213 -0.7302 2.0537
C 0.9049 -1.3723 0.9947
C -0.2268 -0.5416 0.4817
N -0.6868 -0.7723 -0.8958
C 0.0451 0.4541 -0.5704
C -0.7592 1.7135 -0.6817
F -0.0460 2.7425 -0.1535
F -1.9123 1.6158 0.0184
H 1.6512 -1.5286 0.2128
H 0.5527 -2.3383 1.3553
H -1.0277 -0.3462 1.1796
H -0.0700 -1.4238 -1.3692
H 1.0660 0.5601 -0.9153
H -1.0124 1.9673 -1.7102

CC(=O)Nc1oc(C(C)(C)C)nc1F

| conformer | shape | relative energy (kJ/mol) |
| --- | --- | --- |
| 1 | C1-C2-N4-C5 -5°; C2-N4-C5-O6 -84°; O6-C7-C8-C9 -178° | 0.00 |
| 2 | C1-C2-N4-C5 -5°; C2-N4-C5-O6 -86°; O6-C7-C8-C9 176° | 0.03 |
| 3 | C1-C2-N4-C5 179°; C2-N4-C5-O6 -82°; O6-C7-C8-C9 -178° | 4.73 |
| 4 | C1-C2-N4-C5 178°; C2-N4-C5-O6 83°; O6-C7-C8-C9 177° | 4.74 |